Calculated acidities of CSC1CCCC(S(C)(=O)=O)N1 (gas phase, 298.15 K, from a machine-learned potential, ±2 kJ/mol):

ion formed	atom	deprotonation enthalpy (kJ/mol)
[CH2-]S(=O)(=O)C1CCCC(SC)N1	C	1507.5
CSC1CCC[C-](S(C)(=O)=O)N1	C	1537.4